Calculated positions (Å), relaxed positions (Å), forces (eV/Å, ±0.009) and work on the way back, half of force times distance (eV), a distorted molecule. Atoms in the order of the SMILES, hydrogens last

**CC(=O)NCO[SiH2]Cl**

Positions:
C1 -1.155 0.657 2.628
C2 -0.409 0.886 1.352
O3 -0.440 1.923 0.787
N4 0.350 -0.215 1.022
C5 0.857 -0.169 -0.322
O6 0.017 -0.823 -1.364
Si7 0.351 -0.909 -2.829
Cl8 0.724 0.875 -3.783
H9 -1.069 1.478 3.433
H10 -2.211 0.648 2.373
H11 -0.885 -0.286 3.187
H12 0.179 -1.010 1.462
H13 1.114 0.897 -0.609
H14 1.833 -0.678 -0.390
H15 -0.881 -1.535 -3.480
H16 1.559 -1.786 -3.068

Relaxed positions:
C1 -1.152 0.661 2.658
C2 -0.413 0.894 1.366
O3 -0.456 1.949 0.771
N4 0.328 -0.173 0.917
C5 0.905 -0.166 -0.383
O6 0.003 -0.751 -1.318
Si7 0.325 -0.937 -2.898
Cl8 0.706 0.864 -3.781
H9 -0.987 1.511 3.314
H10 -2.217 0.609 2.437
H11 -0.850 -0.254 3.163
H12 0.215 -1.056 1.379
H13 1.096 0.871 -0.650
H14 1.833 -0.738 -0.374
H15 -0.868 -1.530 -3.501
H16 1.531 -1.755 -3.098

Forces:
C1 -0.435 0.219 2.652
C2 -0.032 -1.525 2.968
O3 0.090 1.719 -1.652
N4 0.849 4.819 -4.729
C5 1.724 -0.313 -0.968
O6 -0.558 1.701 6.690
Si7 0.488 -1.584 -5.850
Cl8 0.008 -0.109 0.265
H9 0.208 -0.935 -1.671
H10 -0.153 -0.230 0.061
H11 -0.326 0.803 -0.876
H12 -0.769 -4.186 2.027
H13 -1.069 -1.182 0.425
H14 -0.476 -0.165 0.277
H15 0.840 0.455 0.307
H16 -0.388 0.512 0.074

Work:
C1 0.040
C2 0.015
O3 0.035
N4 0.340
C5 0.070
O6 0.219
Si7 0.218
Cl8 0.001
H9 0.093
H10 0.007
H11 0.018
H12 -0.002
H13 0.016
H14 0.007
H15 0.003
H16 0.012

Sum of the work: 1.092 eV. Energy above the relaxed shape: 1.070 eV